## Calculated isomers (gas phase, 298.15 K)

### C11H19N3O2S (±0.012 eV)

isomer	enthalpy above the lowest of these (eV)
CC(=O)N[C@@]1(N)C[C@@H]1C(=O)[C@@H]1CNCC[C@@H]1S	0.168
CC(=O)N[C@@]1(N)C[C@@H]1C(=O)[C@H]1CNCC[C@@H]1S	0.140
CC(=O)N[C@@]1(N)C[C@H]1C(=O)[C@@H]1CNCC[C@@H]1S	0.070
CC(=O)N[C@@]1(N)C[C@H]1C(=O)[C@@H]1CNCC[C@H]1S	0.000

### C10H8BrNO4 (±0.03 eV)

isomer	enthalpy above the lowest of these (eV)
O=C(/C=C\[C@@H](O)Br)c1ccc([N+](=O)[O-])cc1	3.795
O=C(CBr)C(=O)Cc1ccc([N+](=O)[O-])cc1	3.493
O=C(Br)CCC(=O)c1ccc([N+](=O)[O-])cc1	2.953
O=C1OC[C@@H](Br)[C@@H]1c1ccc([N+](=O)[O-])cc1	2.888
CC(=O)NC(=O)c1cc(Br)c(O)cc1C=O	0.000